Bonds broken and formed (computed, isolated molecules, 298.15 K, bond dissociation enthalpies in kcal/mol, from a machine-learned potential, ±0.5 kcal/mol)

COC(=O)CC=CC(C)(C)C + Br -> CC(C)(C)C=CCBr + COC=O; broken C-C in COC(=O)CC=CC(C)(C)C 79.2, Br-H in Br 87.2; formed C-Br in CC(C)(C)C=CCBr 57.2, C-H in COC=O 99.4; ΔH 166.4 - 156.6 = 9.8 kcal/mol

COC(=O)CC=CC1CC1 + C -> CC1CC1 + C=CCC(=O)OC; broken C-C in COC(=O)CC=CC1CC1 111.1, C-H in C 104.7; formed C-C in CC1CC1 98.5, C-H in C=CCC(=O)OC 111.3; ΔH 215.8 - 209.8 = 6.0 kcal/mol

COC(=O)CC=CC=O + OO -> O=CC=CO + COC(=O)CO; broken C-C in COC(=O)CC=CC=O 98.3, O-O in OO 50.1; formed C-O in O=CC=CO 119.0, C-O in COC(=O)CO 90.9; ΔH 148.4 - 209.9 = -61.5 kcal/mol

COC(=O)CC=CCN + O -> COO + NCC=CCC=O; broken O-C in COC(=O)CC=CCN 100.0, O-H in O 118.6; formed O-O in COO 44.1, C-H in NCC=CCC=O 89.0; ΔH 218.6 - 133.1 = 85.5 kcal/mol